Conformers of Cl[C@]12CCCCCC[C@@H]1C2, calculated (gas phase, atoms numbered as in the SMILES, hydrogens last, from a machine-learned potential, ±0.1 kcal/mol)

conformer: shape; energy above the lowest (kcal/mol)
1: differs in other angles; 0.00
2: differs in other angles; 3.97
3: differs in other angles; 6.00